Calculated enthalpies of isomers of C3H8ClOP (isolated molecules, 298.15 K, machine-learned potential, ±0.3 kcal/mol):

isomer,relative enthalpy (kcal/mol)
COC[P@@H]CCl,28.0
OCCC[P@@H]Cl,0.0